# Calculated reaction thermochemistry (gas phase, 298.15 K, ±0.8 kcal/mol)

| reaction | type | ΔH (kcal/mol) | ΔG (kcal/mol) |
| --- | --- | --- | --- |
| CN=C(C)C(C)(N)C#N + water, O = CC(=O)C(C)(N)C#N + methylamine, CN | reverse of the imine formation with methylamine | 1.7 | 0.8 |
| CC(O)(O)C(C)(N)C#N = CC(=O)C(C)(N)C#N + water, O | reverse of the hydration of the carbonyl group | 10.6 | -2.2 |
| CC(N)(C#N)C(=O)CCl + hydrogen chloride, Cl = CC(=O)C(C)(N)C#N + chlorine, ClCl | reverse of the chlorination of a saturated carbon | 22.2 | 21.3 |
| CC(C)(N)C#N + acetaldehyde, CC=O = CC(=O)C(C)(N)C#N + methane, C | reverse of the exchange of groups with methane | -5.2 | -3.5 |
| COC(C)(O)C(C)(N)C#N = CC(=O)C(C)(N)C#N + methanol, CO | reverse of the addition of methanol to the carbonyl group | 14.2 | -0.1 |
| CC(O)C(C)(N)C#N = CC(=O)C(C)(N)C#N + hydrogen, [H][H] | reverse of the hydrogenation of the C=O bond | 18.9 | 9.1 |
| CC(N)(C#N)C(C)(O)C#N = CC(=O)C(C)(N)C#N + hydrogen cyanide, C#N | reverse of the addition of hydrogen cyanide to the carbonyl group | 12.9 | 0.6 |
| CC(=NO)C(C)(N)C#N + water, O = CC(=O)C(C)(N)C#N + hydroxylamine, NO | reverse of the oxime formation | 10.5 | 8.9 |
| CN=C(C)C(N)(C#N)CCc1ccccc1 + water, O = CC(=O)C(N)(C#N)CCc1ccccc1 + methylamine, CN | reverse of the imine formation with methylamine | 3.1 | 1.5 |
| CC(O)(O)C(N)(C#N)CCc1ccccc1 = CC(=O)C(N)(C#N)CCc1ccccc1 + water, O | reverse of the hydration of the carbonyl group | 7.9 | -3.9 |
| CC(O)(C#N)C(N)(C#N)CCc1ccccc1 = CC(=O)C(N)(C#N)CCc1ccccc1 + hydrogen cyanide, C#N | reverse of the addition of hydrogen cyanide to the carbonyl group | 10.4 | -1.2 |
| COC(C)(O)C(N)(C#N)CCc1ccccc1 = CC(=O)C(N)(C#N)CCc1ccccc1 + methanol, CO | reverse of the addition of methanol to the carbonyl group | 10.9 | -2.3 |
| CC(=O)C(N)(C#N)CCc1cccc([N+](=O)[O-])c1 + water, O = CC(=O)C(N)(C#N)CCc1ccccc1 + nitric acid, O[N+](=O)[O-] | reverse of the nitration of the aromatic ring with nitric acid | 29.4 | 28.4 |
| CC(O)C(N)(C#N)CCc1ccccc1 = CC(=O)C(N)(C#N)CCc1ccccc1 + hydrogen, [H][H] | reverse of the hydrogenation of the C=O bond | 18.0 | 8.8 |
| CC(=O)C(N)(CCc1ccccc1)C(N)=O = CC(=O)C(N)(C#N)CCc1ccccc1 + water, O | reverse of the addition of water to the C≡N bond | 22.8 | 11.7 |
| CC(=O)C(N)(C#N)CC(Cl)c1ccccc1 + hydrogen chloride, Cl = CC(=O)C(N)(C#N)CCc1ccccc1 + chlorine, ClCl | reverse of the chlorination of a saturated carbon | 27.9 | 27.7 |
| CC(=O)C(N)(C#N)Cc1cc([N+](=O)[O-])co1 + water, O = CC(=O)C(N)(C#N)Cc1ccco1 + nitric acid, O[N+](=O)[O-] | reverse of the nitration of the aromatic ring with nitric acid | 25.9 | 25.0 |
| CN=C(C)C(N)(C#N)Cc1ccco1 + water, O = CC(=O)C(N)(C#N)Cc1ccco1 + methylamine, CN | reverse of the imine formation with methylamine | 2.3 | 1.5 |
| CC(=O)C(N)(C#N)Cc1ccc([N+](=O)[O-])o1 + water, O = CC(=O)C(N)(C#N)Cc1ccco1 + nitric acid, O[N+](=O)[O-] | reverse of the nitration of the aromatic ring with nitric acid | 24.8 | 23.4 |
| hydrogen cyanide, C#N + CC(=O)C(C)(N)Cc1ccco1 = CC(=O)C(N)(C#N)Cc1ccco1 + methane, C | reverse of the exchange of groups with methane | -4.6 | -4.3 |
| CC(=O)C(N)(C#N)Cc1ccc(Cl)o1 + hydrogen chloride, Cl = CC(=O)C(N)(C#N)Cc1ccco1 + chlorine, ClCl | reverse of the chlorination of the aromatic ring | 26.3 | 25.6 |
| N#CC(N)(Cc1ccco1)C(=O)CCl + hydrogen chloride, Cl = CC(=O)C(N)(C#N)Cc1ccco1 + chlorine, ClCl | reverse of the chlorination of a saturated carbon | 22.9 | 22.4 |
| CC(=O)C(N)(Cc1ccco1)C(N)=O = CC(=O)C(N)(C#N)Cc1ccco1 + water, O | reverse of the addition of water to the C≡N bond | 24.3 | 12.4 |
| CC(=O)C(C)(N)C#N + 2-methylfuran, Cc1ccco1 = CC(=O)C(N)(C#N)Cc1ccco1 + methane, C | reverse of the exchange of groups with methane | -2.8 | 0.2 |
| hydrogen cyanide, C#N + CC(=O)CC(C)(C)N = CC(=O)CC(C)(N)C#N + methane, C | reverse of the exchange of groups with methane | -7.6 | -7.4 |
| CN=C(C)CC(C)(N)C#N + water, O = CC(=O)CC(C)(N)C#N + methylamine, CN | reverse of the imine formation with methylamine | -1.1 | -2.0 |
| CC(O)CC(C)(N)C#N = CC(=O)CC(C)(N)C#N + hydrogen, [H][H] | reverse of the hydrogenation of the C=O bond | 14.0 | 4.6 |
| CC(N)(C#N)CC(=O)CCl + hydrogen chloride, Cl = CC(=O)CC(C)(N)C#N + chlorine, ClCl | reverse of the chlorination of a saturated carbon | 24.5 | 23.8 |
| acetaldehyde, CC=O + CCC(C)(N)C#N = CC(=O)CC(C)(N)C#N + methane, C | reverse of the exchange of groups with methane | -9.2 | -7.1 |
| CC(O)(O)CC(C)(N)C#N = CC(=O)CC(C)(N)C#N + water, O | reverse of the hydration of the carbonyl group | 5.4 | -7.1 |
| COC(C)(O)CC(C)(N)C#N = CC(=O)CC(C)(N)C#N + methanol, CO | reverse of the addition of methanol to the carbonyl group | 7.4 | -6.7 |
| CC(CC(C)(N)C#N)=NO + water, O = CC(=O)CC(C)(N)C#N + hydroxylamine, NO | reverse of the oxime formation | 10.3 | 8.8 |
| CC(=O)CC(N)(C#N)c1ccc([N+](=O)[O-])o1 + water, O = CC(=O)CC(N)(C#N)c1ccco1 + nitric acid, O[N+](=O)[O-] | reverse of the nitration of the aromatic ring with nitric acid | 24.1 | 22.2 |
| CC(=O)CC(N)(C#N)c1occc1Cl + hydrogen chloride, Cl = CC(=O)CC(N)(C#N)c1ccco1 + chlorine, ClCl | reverse of the chlorination of the aromatic ring | 24.4 | 23.4 |
| CC(=O)CC(N)(C#N)c1cc([N+](=O)[O-])co1 + water, O = CC(=O)CC(N)(C#N)c1ccco1 + nitric acid, O[N+](=O)[O-] | reverse of the nitration of the aromatic ring with nitric acid | 26.1 | 24.6 |
| CC(=O)CC(N)C#N + 2-methylfuran, Cc1ccco1 = CC(=O)CC(N)(C#N)c1ccco1 + methane, C | reverse of the exchange of groups with methane | -2.0 | 0.7 |
| CC(O)CC(N)(C#N)c1ccco1 = CC(=O)CC(N)(C#N)c1ccco1 + hydrogen, [H][H] | reverse of the hydrogenation of the C=O bond | 15.4 | 5.9 |
| COC(C)(O)CC(N)(C#N)c1ccco1 = CC(=O)CC(N)(C#N)c1ccco1 + methanol, CO | reverse of the addition of methanol to the carbonyl group | 7.2 | -7.1 |
| CC(O)(O)CC(N)(C#N)c1ccco1 = CC(=O)CC(N)(C#N)c1ccco1 + water, O | reverse of the hydration of the carbonyl group | 6.1 | -6.5 |
| CN=C(C)CC(N)(C#N)c1ccco1 + water, O = CC(=O)CC(N)(C#N)c1ccco1 + methylamine, CN | reverse of the imine formation with methylamine | -0.4 | -1.8 |
| CC(=O)CCC(N)(CCO)C(N)=O = CC(=O)CCC(N)(C#N)CCO + water, O | reverse of the addition of water to the C≡N bond | 20.4 | 7.7 |
| CN=C(C)CCC(N)(C#N)CCO + water, O = CC(=O)CCC(N)(C#N)CCO + methylamine, CN | reverse of the imine formation with methylamine | 0.3 | -1.6 |
| CC(CCC(N)(C#N)CCO)=NO + water, O = CC(=O)CCC(N)(C#N)CCO + hydroxylamine, NO | reverse of the oxime formation | 10.6 | 9.0 |
| COC(C)(O)CCC(N)(C#N)CCO = CC(=O)CCC(N)(C#N)CCO + methanol, CO | reverse of the addition of methanol to the carbonyl group | 7.1 | -7.6 |
| acetonitrile, CC#N + CC(=O)CCC(N)CCO = CC(=O)CCC(N)(C#N)CCO + methane, C | reverse of the exchange of groups with methane | -1.6 | -0.2 |
| C=CC(N)(C#N)CCC(C)=O + water, O = CC(=O)CCC(N)(C#N)CCO | reverse of the loss of water | -9.2 | 1.8 |
| CC(O)(O)CCC(N)(C#N)CCO = CC(=O)CCC(N)(C#N)CCO + water, O | reverse of the hydration of the carbonyl group | 5.1 | -8.4 |
| CC(O)(C#N)CCC(N)(C#N)CCO = CC(=O)CCC(N)(C#N)CCO + hydrogen cyanide, C#N | reverse of the addition of hydrogen cyanide to the carbonyl group | 8.8 | -2.9 |